# Geometry and vibrations, calculated (isolated molecules, Å, at the energy minimum)

## O=[N+]([O-])COC(=S)C[C@H]1CO1, C5H7NO4S

18
O=[N+]([O-])COC(=S)C[C@H]1CO1
O 1.5774 -0.0762 1.5753
N 2.3484 0.6076 0.9341
O 3.5294 0.7916 1.1657
C 1.8288 1.3568 -0.2731
O 0.5090 1.0249 -0.5341
C 0.2625 -0.1540 -1.1632
S 1.3953 -1.1638 -1.7300
C -1.2132 -0.4043 -1.1804
C -1.6007 -1.1536 0.0746
C -1.9324 -0.4381 1.2998
O -2.9573 -1.0140 0.4764
H 1.8628 2.4065 -0.0061
H 2.5048 1.1064 -1.0845
H -1.4688 -0.9943 -2.0568
H -1.7500 0.5431 -1.2019
H -1.2061 -2.1606 0.1509
H -1.9017 0.6440 1.2977
H -1.7881 -0.9220 2.2556

Frequencies (harmonic, cm-1): 29, 36, 54, 71, 91, 160, 295, 313, 340, 356, 409, 470, 565, 611, 634, 724, 773, 829, 879, 903, 918, 985, 1034, 1093, 1106, 1148, 1157, 1178, 1186, 1248, 1282, 1291, 1307, 1346, 1384, 1414, 1443, 1471, 1483, 1536, 1641, 3076, 3116, 3121, 3138, 3151, 3197, 3220
Zero-point energy: 342 kJ/mol
Entropy at 298.15 K (vibrations below 60 cm^-1 counted as 60): 443.2 J/(mol K)
Rotational constants (GHz): 1.480, 0.658, 0.533

## C#Cc1ccc([C@H](C)[C@]23CCCCC[C@H]2NCC[C@H]3C=C)cc1, C22H29N

52
C#Cc1ccc([C@H](C)[C@]23CCCCC[C@H]2NCC[C@H]3C=C)cc1
C -3.4450 3.5158 4.8068
C -2.6436 2.8722 4.1733
C -1.6920 2.1111 3.4243
C -1.6869 0.7153 3.4876
C -0.7592 -0.0127 2.7567
C 0.1813 0.6113 1.9330
C 1.1555 -0.2272 1.1278
C 2.5687 0.3474 1.2690
C 0.7243 -0.4944 -0.3659
C 1.0649 0.7443 -1.2090
C 0.3923 0.9198 -2.5762
C -0.9530 1.6323 -2.5022
C -2.0728 0.7711 -1.9392
C -1.8161 0.2222 -0.5367
C -0.7785 -0.9016 -0.4023
N -0.9834 -1.8817 -1.4707
C -0.4703 -3.2010 -1.1078
C 0.8744 -3.0345 -0.3979
C 1.5707 -1.7400 -0.8296
C 1.9150 -1.8080 -2.2903
C 3.1534 -1.6528 -2.7593
C 0.1884 2.0094 1.9071
C -0.7350 2.7502 2.6315
H -4.1483 4.0818 5.3651
H -2.4074 0.2102 4.1150
H -0.7650 -1.0929 2.8281
H 1.1596 -1.2094 1.6093
H 2.8379 0.3927 2.3241
H 3.3133 -0.2612 0.7601
H 2.6429 1.3554 0.8667
H 2.1471 0.7459 -1.3524
H 0.8360 1.6400 -0.6254
H 0.2626 -0.0384 -3.0758
H 1.0648 1.5118 -3.2005
H -1.2387 1.9657 -3.5025
H -0.8473 2.5353 -1.8917
H -2.9894 1.3639 -1.8997
H -2.2658 -0.0495 -2.6333
H -2.7586 -0.1838 -0.1562
H -1.5561 1.0435 0.1316
H -0.9898 -1.3752 0.5681
H -1.9701 -1.9471 -1.6834
H -1.1579 -3.7502 -0.4516
H -0.3517 -3.7869 -2.0205
H 0.7205 -3.0133 0.6819
H 1.5178 -3.8895 -0.6049
H 2.5249 -1.6892 -0.3031
H 1.1063 -2.0257 -2.9767
H 3.3726 -1.7368 -3.8144
H 3.9820 -1.4348 -2.0963
H 0.9218 2.5393 1.3169
H -0.7170 3.8300 2.5918

Frequencies (harmonic, cm-1): 33, 41, 73, 84, 88, 114, 129, 147, 153, 176, 200, 222, 228, 238, 249, 262, 274, 296, 306, 318, 349, 356, 368, 382, 415, 421, 428, 467, 491, 496, 518, 520, 547, 563, 619, 633, 657, 662, 669, 698, 718, 728, 761, 771, 799, 817, 837, 850, 854, 856, 885, 891, 900, 920, 929, 956, 967, 973, 988, 992, 1004, 1025, 1031, 1037, 1039, 1047, 1061, 1074, 1093, 1110, 1124, 1130, 1145, 1157, 1166, 1174, 1192, 1200, 1217, 1226, 1234, 1238, 1250, 1261, 1289, 1296, 1305, 1308, 1315, 1323, 1329, 1339, 1347, 1358, 1369, 1372, 1377, 1380, 1392, 1394, 1401, 1413, 1420, 1426, 1443, 1462, 1479, 1483, 1483, 1491, 1494, 1500, 1503, 1506, 1515, 1527, 1544, 1601, 1655, 1682, 2164, 2941, 2970, 3006, 3017, 3027, 3028, 3033, 3040, 3046, 3049, 3055, 3059, 3065, 3071, 3074, 3094, 3094, 3114, 3120, 3132, 3132, 3170, 3173, 3191, 3201, 3207, 3226, 3462, 3523
Zero-point energy: 1211 kJ/mol
Entropy at 298.15 K (vibrations below 60 cm^-1 counted as 60): 618.2 J/(mol K)
Rotational constants (GHz): 0.476, 0.172, 0.164

## C#Cc1ccc([C@H](C)[C@@]23CCCCC[C@H]2NCC[C@H]3C=C)cc1, C22H29N

52
C#Cc1ccc([C@H](C)[C@@]23CCCCC[C@H]2NCC[C@H]3C=C)cc1
C 4.1744 -5.5846 1.3002
C 3.5428 -4.5564 1.2538
C 2.7959 -3.3376 1.2005
C 1.4074 -3.3461 1.3615
C 0.6840 -2.1633 1.3101
C 1.3132 -0.9372 1.0762
C 0.5668 0.3822 1.0551
C -0.0507 0.6077 2.4411
C -0.3993 0.5950 -0.1584
C -1.5197 -0.4561 -0.1997
C -2.7656 -0.1225 -1.0345
C -3.8465 0.6423 -0.2671
C -3.5255 2.0919 0.0847
C -2.1921 2.2738 0.8060
C -1.0097 2.0235 -0.1380
N 0.0716 2.9944 0.0336
C 0.8631 3.0577 -1.1944
C 1.4481 1.6924 -1.5361
C 0.3887 0.5810 -1.5145
C 0.9836 -0.7266 -1.9514
C 0.4676 -1.4763 -2.9262
C 2.7045 -0.9394 0.9502
C 3.4413 -2.1141 1.0048
H 4.7290 -6.4885 1.3424
H 0.9022 -4.2860 1.5336
H -0.3849 -2.2039 1.4580
H 1.3242 1.1573 0.9611
H -0.9260 -0.0168 2.6225
H 0.6903 0.3542 3.1992
H -0.3248 1.6504 2.5791
H -1.8614 -0.6628 0.8179
H -1.0889 -1.3845 -0.5733
H -3.2043 -1.0671 -1.3622
H -2.4983 0.4126 -1.9495
H -4.0514 0.0938 0.6578
H -4.7729 0.6238 -0.8455
H -4.3321 2.4823 0.7088
H -3.5176 2.6963 -0.8275
H -2.1247 3.2995 1.1796
H -2.1694 1.6281 1.6797
H -1.4282 2.1609 -1.1488
H -0.3288 3.9059 0.2145
H 1.6622 3.7878 -1.0662
H 0.2417 3.3850 -2.0430
H 1.8932 1.7387 -2.5317
H 2.2555 1.4482 -0.8442
H -0.3582 0.8341 -2.2751
H 1.8955 -1.0557 -1.4693
H -0.4403 -1.1829 -3.4401
H 0.9363 -2.4002 -3.2340
H 3.2218 -0.0000 0.7998
H 4.5167 -2.0922 0.8989

Frequencies (harmonic, cm-1): 27, 41, 61, 73, 106, 115, 125, 138, 152, 156, 202, 216, 223, 246, 278, 282, 288, 319, 326, 342, 350, 355, 383, 409, 415, 427, 444, 470, 481, 501, 518, 528, 567, 573, 590, 607, 616, 645, 660, 677, 710, 746, 759, 785, 815, 827, 834, 853, 858, 862, 869, 900, 906, 933, 938, 953, 972, 974, 989, 1001, 1003, 1025, 1030, 1039, 1048, 1063, 1067, 1084, 1091, 1108, 1125, 1127, 1135, 1159, 1166, 1180, 1196, 1200, 1209, 1223, 1230, 1236, 1243, 1266, 1273, 1291, 1303, 1321, 1323, 1326, 1332, 1344, 1358, 1361, 1369, 1375, 1380, 1384, 1391, 1394, 1400, 1407, 1421, 1436, 1443, 1463, 1477, 1488, 1492, 1496, 1498, 1502, 1503, 1510, 1512, 1523, 1544, 1601, 1655, 1682, 2163, 2909, 2932, 3006, 3011, 3015, 3028, 3030, 3031, 3039, 3045, 3061, 3065, 3071, 3077, 3087, 3092, 3097, 3110, 3127, 3132, 3141, 3169, 3175, 3192, 3199, 3212, 3227, 3462, 3518
Zero-point energy: 1212 kJ/mol
Entropy at 298.15 K (vibrations below 60 cm^-1 counted as 60): 617.5 J/(mol K)
Rotational constants (GHz): 0.479, 0.165, 0.158